Reaction energies (calculated, gas phase, 298.15 K, ±0.6 kcal/mol)

reaction	type	heat of reaction (kcal/mol)
COC1CCCC(C2CC2)N1 + hydrogen, [H][H] -> CCCC1CCCC(OC)N1	opening of the three-membered ring with hydrogen	-36.1
COC1CCCC(C2CC2)N1 + hydrogen, [H][H] -> COC1CCCC(C(C)C)N1	opening of the three-membered ring with hydrogen	-36.7
COC1CCCC(CN)N1 + chlorine, ClCl -> COC1CC(Cl)CC(CN)N1 + hydrogen chloride, Cl	chlorination of a saturated carbon	-31.3
COC1CCCC(CN)N1 + methane, C -> methylamine, CN + COC1CCCC(C)N1	exchange of groups with methane	4.4
COC1CCCC(Cc2ccccc2)N1 + methane, C -> COC1CCCC(C)N1 + toluene, Cc1ccccc1	exchange of groups with methane	4.8
COC1CCCC(Cc2ccccc2)N1 + chlorine, ClCl -> ClCOC1CCCC(Cc2ccccc2)N1 + hydrogen chloride, Cl	chlorination of a saturated carbon	-30.0
COC1CCCC(Cl)N1 + chlorine, ClCl -> COC1CC(Cl)CC(Cl)N1 + hydrogen chloride, Cl	chlorination of a saturated carbon	-29.8
COC1CCCC(Cl)N1 -> COC1CCC=CN1 + hydrogen chloride, Cl	loss of hydrogen chloride	15.4